**Computed isomers of C8H14O4 (gas phase, 298.15 K, from a machine-learned potential, ±0.9 kJ/mol)**

isomer: ΔH relative to the lowest isomer listed (kJ/mol)
- C=CC[C@H](O)[C@@H](O)CCC(=O)O: 0
- C=CC[C@H](O)[C@H](O)CCC(=O)O: 2